Computed conformers of CC(=O)N[C@H]1CC[C@H]2C[C@H](C(F)(F)F)NC[C@@H]2C1 (gas phase, atoms numbered as in the SMILES, hydrogens last, from a machine-learned potential, ±0.004 eV)

| conformer | shape | relative energy (eV) |
| --- | --- | --- |
| 1 | C1-C2-N4-C5 179°; C2-N4-C5-C6 161°; C9-C10-C11-F12 -67°; N4 on C5 axial; C9 on C8 equatorial; C16 on C17 equatorial; C7 on C8 equatorial; C11 on C10 axial; C18 on C17 equatorial | 0.000 |
| 2 | C1-C2-N4-C5 178°; C2-N4-C5-C6 79°; C9-C10-C11-F12 53°; N4 on C5 axial; C9 on C8 equatorial; C16 on C17 equatorial; C7 on C8 equatorial; C11 on C10 axial; C18 on C17 equatorial | 0.009 |
| 3 | C1-C2-N4-C5 -11°; C2-N4-C5-C6 154°; C9-C10-C11-F12 172°; N4 on C5 axial; C9 on C8 equatorial; C16 on C17 equatorial; C7 on C8 equatorial; C11 on C10 axial; C18 on C17 equatorial | 0.110 |
| 4 | C1-C2-N4-C5 -5°; C2-N4-C5-C6 165°; C9-C10-C11-F12 173°; N4 on C5 axial; C9 on C8 equatorial; C16 on C17 equatorial; C7 on C8 equatorial; C11 on C10 axial; C18 on C17 equatorial | 0.131 |
| 5 | C1-C2-N4-C5 -179°; C2-N4-C5-C6 162°; C9-C10-C11-F12 62° | 0.157 |